## Conformers (calculated, isolated molecules, atoms numbered as in the SMILES, hydrogens last, ±0.004 eV)

### CC(=O)N[C@H](N)C(=O)NCP(C)C

conformer: shape | ΔE (eV)
1: C1-C2-N4-C5 -172°; C2-N4-C5-N6 -69°; N4-C5-N6-H19 -50°; N4-C5-C7-O8 -23°; C5-C7-N9-C10 175° | 0.000
2: C1-C2-N4-C5 -169°; C2-N4-C5-N6 -70°; N4-C5-N6-H19 -50°; N4-C5-C7-O8 -23°; C5-C7-N9-C10 176° | 0.002
3: C1-C2-N4-C5 170°; C2-N4-C5-N6 -155°; N4-C5-N6-H19 -121°; N4-C5-C7-O8 115°; C5-C7-N9-C10 177°; hydrogen bond N6-H···O8 2.08 Å; hydrogen bond N9-H···O3 1.93 Å | 0.053
4: C1-C2-N4-C5 162°; C2-N4-C5-N6 68°; N4-C5-N6-H19 -50°; N4-C5-C7-O8 -33°; C5-C7-N9-C10 178°; hydrogen bond N6-H···O3 2.21 Å | 0.131

### C#C[C@H](C)O[C@H]1CN(C(F)F)C[C@]1(C#C)CS[C@@H]1C[C@@H](F)C1

1: C2-C3-O5-C6 -60°; C3-O5-C6-C7 172°; C7-N8-C9-F10 -70°; C12-C13-C16-S17 66°; C13-C16-S17-C18 -151° | 0.000
2: C2-C3-O5-C6 -66°; C3-O5-C6-C7 94°; C7-N8-C9-F10 -68°; C12-C13-C16-S17 -56°; C13-C16-S17-C18 -147° | 0.041
3: C2-C3-O5-C6 -63°; C3-O5-C6-C7 98°; C7-N8-C9-F10 -61°; C12-C13-C16-S17 -155°; C13-C16-S17-C18 -67° | 0.061
4: C2-C3-O5-C6 -65°; C3-O5-C6-C7 95°; C7-N8-C9-F10 -59°; C12-C13-C16-S17 -58°; C13-C16-S17-C18 95° | 0.086
5: C2-C3-O5-C6 -70°; C3-O5-C6-C7 91°; C7-N8-C9-F10 174°; C12-C13-C16-S17 -55°; C13-C16-S17-C18 -158° | 0.115

### C#C[C@H](C)O[C@H]1CN(C(F)F)C[C@@]1(C#C)CS[C@@H]1C[C@@H](F)C1

1: C2-C3-O5-C6 -65°; C3-O5-C6-C7 104°; C7-N8-C9-F10 -171°; C12-C13-C16-S17 164°; C13-C16-S17-C18 88° | 0.000
2: C2-C3-O5-C6 -63°; C3-O5-C6-C7 166°; C7-N8-C9-F10 57°; C12-C13-C16-S17 -53°; C13-C16-S17-C18 -78° | 0.012
3: C2-C3-O5-C6 -70°; C3-O5-C6-C7 154°; C7-N8-C9-F10 -60°; C12-C13-C16-S17 59°; C13-C16-S17-C18 -114° | 0.045
4: C2-C3-O5-C6 -63°; C3-O5-C6-C7 100°; C7-N8-C9-F10 -71°; C12-C13-C16-S17 -66°; C13-C16-S17-C18 132° | 0.069
5: C2-C3-O5-C6 -66°; C3-O5-C6-C7 105°; C7-N8-C9-F10 -179°; C12-C13-C16-S17 161°; C13-C16-S17-C18 77° | 0.076